# Computed conformers (gas phase, atoms numbered as in the SMILES, hydrogens last, ±0.1 kcal/mol)

## C=CON[C@@H]1CN(C)CCC[C@@H]1OC(F)(F)F

{"conformer": "1", "shape": "C1-C2-O3-N4 2°; C2-O3-N4-C5 -126°; O3-N4-C5-C6 71°; C11-C12-O13-C14 104°; C12-O13-C14-F15 63°", "energy_above_the_lowest_kcal_per_mol": 0.00}
{"conformer": "2", "shape": "C1-C2-O3-N4 0°; C2-O3-N4-C5 99°; O3-N4-C5-C6 -177°; C11-C12-O13-C14 103°; C12-O13-C14-F15 64°", "energy_above_the_lowest_kcal_per_mol": 0.47}
{"conformer": "3", "shape": "C1-C2-O3-N4 169°; C2-O3-N4-C5 -108°; O3-N4-C5-C6 -67°; C11-C12-O13-C14 113°; C12-O13-C14-F15 -59°; hydrogen bond N4-H···N7 2.23 Å", "energy_above_the_lowest_kcal_per_mol": 0.56}
{"conformer": "4", "shape": "C1-C2-O3-N4 163°; C2-O3-N4-C5 -106°; O3-N4-C5-C6 -57°; C11-C12-O13-C14 96°; C12-O13-C14-F15 -177°", "energy_above_the_lowest_kcal_per_mol": 1.24}
{"conformer": "5", "shape": "C1-C2-O3-N4 -1°; C2-O3-N4-C5 99°; O3-N4-C5-C6 -178°; C11-C12-O13-C14 103°; C12-O13-C14-F15 65°", "energy_above_the_lowest_kcal_per_mol": 1.38}

## C=CON[C@@H]1CN(C)CCC[C@H]1OC(F)(F)F

{"conformer": "1", "shape": "C1-C2-O3-N4 -1°; C2-O3-N4-C5 -130°; O3-N4-C5-C6 67°; C11-C12-O13-C14 -102°; C12-O13-C14-F15 55°", "energy_above_the_lowest_kcal_per_mol": 0.00}
{"conformer": "2", "shape": "C1-C2-O3-N4 -1°; C2-O3-N4-C5 -123°; O3-N4-C5-C6 71°; C11-C12-O13-C14 -100°; C12-O13-C14-F15 54°", "energy_above_the_lowest_kcal_per_mol": 0.19}
{"conformer": "3", "shape": "C1-C2-O3-N4 1°; C2-O3-N4-C5 -128°; O3-N4-C5-C6 73°; C11-C12-O13-C14 -98°; C12-O13-C14-F15 175°", "energy_above_the_lowest_kcal_per_mol": 1.46}
{"conformer": "4", "shape": "C1-C2-O3-N4 164°; C2-O3-N4-C5 -102°; O3-N4-C5-C6 -64°; C11-C12-O13-C14 -139°; C12-O13-C14-F15 61°", "energy_above_the_lowest_kcal_per_mol": 1.48}
{"conformer": "5", "shape": "C1-C2-O3-N4 -175°; C2-O3-N4-C5 123°; O3-N4-C5-C6 -70°; C11-C12-O13-C14 -99°; C12-O13-C14-F15 55°", "energy_above_the_lowest_kcal_per_mol": 2.51}